# Computed enthalpies of homolysis of CN(C)C1CC(S(C)(=O)=O)C(=O)O1 (isolated molecules, 298.15 K, ±2 kJ/mol)

bond,radicals formed,enthalpy of homolysis (kJ/mol)
C-N,[CH3] (methyl radical) + C[N]C1CC(S(C)(=O)=O)C(=O)O1,343.4
C-N,C[N]C + CS(=O)(=O)C1C[CH]OC1=O,357.1
C-S,CN(C)C1C[CH]C(=O)O1 + C[S](=O)=O,273.5
C-S,CN(C)C1CC([S](=O)=O)C(=O)O1 + [CH3] (methyl radical),313.4
C-H,[CH2]N(C)C1CC(S(C)(=O)=O)C(=O)O1 + [H] (hydrogen atom),398.7
C-H,CN(C)[C]1CC(S(C)(=O)=O)C(=O)O1 + [H] (hydrogen atom),400.8
C-H,CN(C)C1[CH]C(S(C)(=O)=O)C(=O)O1 + [H] (hydrogen atom),410.8
C-H,CN(C)C1C[C](S(C)(=O)=O)C(=O)O1 + [H] (hydrogen atom),401.2
C-H,[CH2]S(=O)(=O)C1CC(N(C)C)OC1=O + [H] (hydrogen atom),437.6